Conformers of O=C(O)CC[C@H](CC1CC1)[N+](=O)[O-], calculated (isolated molecules, atoms numbered as in the SMILES, hydrogens last, ±0.004 eV)

conformer	shape	energy above the lowest (eV)
1	O1-C2-O3-H14 0°; O1-C2-C4-C5 6°; C2-C4-C5-C6 69°; C4-C5-C6-C7 -180°; C5-C6-C7-C8 179°	0.000
2	O1-C2-O3-H14 0°; O1-C2-C4-C5 -4°; C2-C4-C5-C6 174°; C4-C5-C6-C7 177°; C5-C6-C7-C8 -179°	0.059
3	O1-C2-O3-H14 0°; O1-C2-C4-C5 0°; C2-C4-C5-C6 177°; C4-C5-C6-C7 177°; C5-C6-C7-C8 67°	0.089
4	O1-C2-O3-H14 -1°; O1-C2-C4-C5 -5°; C2-C4-C5-C6 -65°; C4-C5-C6-C7 -64°; C5-C6-C7-C8 -179°	0.094
5	O1-C2-O3-H14 -1°; O1-C2-C4-C5 100°; C2-C4-C5-C6 -55°; C4-C5-C6-C7 -60°; C5-C6-C7-C8 -177°	0.103